Tautomeric equilibria, computed (isolated molecules, 298.15 K, machine-learned potential, ±2 kJ/mol):

| tautomer A | tautomer B | ΔH (A to B) (kJ/mol) | ΔG (A to B) (kJ/mol) | B at equilibrium (%) |
| --- | --- | --- | --- | --- |
| C=C(O)c1c(Cc2ccccc2)cccc1SC | CSc1cccc(Cc2ccccc2)c1C(C)=O | -53 | -57 | >99 |
| C=C(O)Oc1cccc(SC)c1-c1ccccc1 | CSc1cccc(OC(C)=O)c1-c1ccccc1 | -105 | -107 | >99 |
| C=C(O)Oc1cccc(SC)c1F | CSc1cccc(OC(C)=O)c1F | -106 | -108 | >99 |
| CC1C(=O)C=CC=C1CN | Cc1c(O)cccc1CN | -74 | -73 | >99 |
| CC1C(=O)C=CC=C1N(C)C | Cc1c(O)cccc1N(C)C | -58 | -54 | >99 |
| CC1C(=S)C=CC=C1[N+](=O)[O-] | Cc1c(S)cccc1[N+](=O)[O-] | -97 | -99 | >99 |
| FC(F)(F)C1=CC=CC(=S)C1Br | FC(F)(F)c1cccc(S)c1Br | -96 | -97 | >99 |
| N#Cc1c(N)cccc1C(=N)O | N#Cc1c(N)cccc1C(N)=O | -49 | -51 | >99 |